**Geometry and vibrations, calculated (gas phase, Å, at the energy minimum)**

CS(=O)(=O)[C@H]1CC[C@H](Cl)OC1, C6H11ClO3S

22
CS(=O)(=O)[C@H]1CC[C@H](Cl)OC1
Cl 2.5636 1.9909 0.9969
H -0.3825 -1.4429 -1.8832
H -1.2315 0.0615 1.8618
H 0.5154 -1.7340 1.3381
C -1.2552 -0.8101 -1.7611
H -2.0888 -1.2038 -2.3388
H 2.6806 -0.7556 0.3694
H 1.4121 -0.9785 -0.8242
C 1.6878 -0.4234 0.0737
H 1.0869 -0.2673 2.1220
H -1.3774 1.8897 0.0826
C 1.7409 1.0400 -0.3186
C -0.4514 1.4668 0.4624
O 0.4903 1.5641 -0.6040
H -0.1025 2.0726 1.3006
C 0.6826 -0.6688 1.1919
O -3.0435 -0.1402 -0.0254
C -0.6490 0.0347 0.9365
H 2.3521 1.2107 -1.1979
O -1.7710 -2.2476 0.3405
S -1.8129 -0.8775 -0.0848
H -1.0465 0.2187 -2.0383

Frequencies (harmonic, cm-1): 34, 82, 122, 155, 203, 228, 255, 322, 337, 358, 392, 436, 448, 495, 506, 575, 620, 675, 754, 814, 848, 900, 913, 926, 972, 985, 1034, 1065, 1084, 1112, 1160, 1174, 1204, 1234, 1284, 1296, 1322, 1345, 1360, 1364, 1374, 1387, 1403, 1420, 1457, 1464, 1488, 1496, 1511, 3050, 3057, 3062, 3065, 3069, 3118, 3123, 3138, 3143, 3170, 3189
Zero-point energy: 464.0 kJ/mol
Entropy at 298.15 K (vibrations below 60 cm^-1 counted as 60): 431.4 J/(mol K)
Rotational constants (GHz): 1.953, 0.507, 0.487

CS(=O)(=O)[C@H]1CC[C@@H](Cl)OC1, C6H11ClO3S

22
CS(=O)(=O)[C@H]1CC[C@@H](Cl)OC1
H -0.8382 -0.8403 2.5065
O 2.8846 0.5015 -0.9386
H -1.2068 0.9046 0.0347
H 0.5883 0.8660 -2.5076
O -0.2472 -2.2368 0.2794
C 0.7130 -0.0142 0.3920
H -2.3720 -0.2244 1.8854
C -1.3744 -0.5510 1.5997
H -0.1367 2.1885 -1.5277
O 1.8629 2.3164 0.4227
Cl -2.6146 -1.4758 -0.6481
S 1.7234 1.1891 -0.4520
C 0.7821 1.7116 -1.8544
H 1.4194 2.4343 -2.3591
H -0.4371 1.4015 1.5425
H 1.3482 -0.2653 1.2471
H -0.0330 -1.0301 -1.3723
C -0.6130 0.5558 0.8812
C 0.5004 -1.2666 -0.4481
C -1.4740 -1.7961 0.7396
H -1.9214 -2.6299 1.2687
H 1.4462 -1.7388 -0.6915

Frequencies (harmonic, cm-1): 42, 60, 160, 180, 194, 211, 244, 304, 316, 355, 404, 409, 418, 472, 505, 533, 587, 710, 751, 840, 872, 913, 920, 955, 970, 976, 1020, 1058, 1106, 1139, 1162, 1170, 1212, 1239, 1281, 1291, 1321, 1333, 1355, 1373, 1382, 1384, 1398, 1423, 1461, 1465, 1482, 1500, 1515, 3039, 3047, 3050, 3061, 3066, 3119, 3124, 3147, 3156, 3167, 3183
Zero-point energy: 463.7 kJ/mol
Entropy at 298.15 K (vibrations below 60 cm^-1 counted as 60): 434.6 J/(mol K)
Rotational constants (GHz): 1.707, 0.488, 0.486

CS(=O)(=O)[C@H]1CC[C@H](F)CN1, C6H12FNO2S

23
CS(=O)(=O)[C@H]1CC[C@H](F)CN1
H 1.1905 1.8199 2.6769
S -0.5746 0.6600 1.6316
C -0.2745 -0.7665 -2.0890
H -0.3723 2.6811 2.7172
C 0.1684 0.6075 -1.6383
H -0.4823 -2.0537 1.1043
H -1.8398 -1.0280 -0.6849
F 0.8603 -1.4675 -2.5239
H 1.4473 -0.3992 1.3054
H 1.9708 0.2626 -0.7644
C 0.6076 -0.2553 0.6240
H -0.7193 1.1901 -1.3950
O -1.6815 1.0672 0.8081
H 0.6975 1.1103 -2.4456
H 0.5931 2.6569 1.2056
H 0.8656 -2.2657 -0.0039
H -0.9419 -0.6881 -2.9474
O -0.8237 -0.1238 2.8083
H -1.1715 -2.5410 -1.2988
C 0.3168 2.1093 2.1000
C -0.9158 -1.5385 -0.9581
C 0.0229 -1.6190 0.2426
N 1.0564 0.5815 -0.4749

Frequencies (harmonic, cm-1): 58, 96, 138, 164, 177, 226, 238, 309, 329, 365, 392, 404, 476, 502, 532, 619, 645, 742, 774, 783, 845, 859, 906, 952, 970, 972, 991, 1040, 1076, 1087, 1117, 1165, 1188, 1210, 1234, 1284, 1306, 1344, 1359, 1361, 1376, 1386, 1389, 1404, 1416, 1454, 1467, 1480, 1491, 1494, 1506, 3057, 3061, 3067, 3070, 3076, 3084, 3108, 3117, 3126, 3170, 3191, 3546
Zero-point energy: 501.1 kJ/mol
Entropy at 298.15 K (vibrations below 60 cm^-1 counted as 60): 426.7 J/(mol K)
Rotational constants (GHz): 2.015, 0.681, 0.629

CS(=O)(=O)[C@H]1CC[C@@H](F)CN1, C6H12FNO2S

23
CS(=O)(=O)[C@H]1CC[C@@H](F)CN1
C 1.7331 0.8966 0.1130
H -3.2667 0.7895 2.3252
O -2.5352 0.9490 -0.3981
H -1.6338 1.5191 2.1986
H 2.1783 0.3505 0.9485
H 1.8233 -1.8290 -0.5352
H 0.0024 -0.9016 1.1109
C -0.3445 -0.2923 0.2703
H -1.8395 -0.1375 2.8633
H 1.5815 -1.5985 -2.2623
H 2.1628 1.8965 0.1015
C -2.2091 0.6000 2.1568
H -0.5959 -2.0101 -1.0157
N 0.2955 1.0102 0.3400
S -2.1017 -0.0618 0.5257
O -2.7172 -1.3576 0.5148
C 1.3837 -1.1639 -1.2835
H -0.5768 -0.4581 -1.8525
C -0.1192 -1.0321 -1.0454
H -0.1111 1.5986 -0.3809
C 2.0794 0.1780 -1.1777
F 1.6505 0.9827 -2.2371
H 3.1602 0.0719 -1.2802

Frequencies (harmonic, cm-1): 62, 77, 152, 166, 184, 212, 260, 283, 313, 375, 384, 397, 482, 507, 517, 548, 710, 774, 786, 823, 856, 876, 932, 955, 974, 975, 1002, 1026, 1083, 1111, 1143, 1148, 1179, 1205, 1240, 1267, 1307, 1345, 1349, 1362, 1372, 1376, 1387, 1395, 1406, 1456, 1468, 1476, 1486, 1496, 1509, 3036, 3037, 3041, 3063, 3066, 3073, 3103, 3113, 3122, 3170, 3187, 3495
Zero-point energy: 500.5 kJ/mol
Entropy at 298.15 K (vibrations below 60 cm^-1 counted as 60): 428.6 J/(mol K)
Rotational constants (GHz): 2.001, 0.613, 0.574